Dissociation curves (computed, isolated molecules, molecules kept rigid in the shapes that they have in contact, zero with the same shapes far apart, from a machine-learned potential, ±0.1 kcal/mol):

C#CCCC=C and hydrogen chloride (Cl), C···Cl:

{"distance_angstrom": 3.08, "energy_kcal_per_mol": -1.9}
{"distance_angstrom": 3.28, "energy_kcal_per_mol": -4.1}
{"distance_angstrom": 3.48, "energy_kcal_per_mol": -4.6}
{"distance_angstrom": 3.68, "energy_kcal_per_mol": -4.3}
{"distance_angstrom": 3.88, "energy_kcal_per_mol": -3.7}
{"distance_angstrom": 4.18, "energy_kcal_per_mol": -2.8}
{"distance_angstrom": 4.48, "energy_kcal_per_mol": -2.0}
{"distance_angstrom": 4.98, "energy_kcal_per_mol": -1.2}
{"distance_angstrom": 5.48, "energy_kcal_per_mol": -0.7}
{"distance_angstrom": 6.48, "energy_kcal_per_mol": -0.3}
{"distance_angstrom": 7.48, "energy_kcal_per_mol": -0.1}
{"distance_angstrom": 9.48, "energy_kcal_per_mol": 0.0}

CC(=O)[C@@H](C)F and water (O), O···H:

{"distance_angstrom": 1.53, "energy_kcal_per_mol": -1.9}
{"distance_angstrom": 1.73, "energy_kcal_per_mol": -5.5}
{"distance_angstrom": 1.93, "energy_kcal_per_mol": -6.3}
{"distance_angstrom": 2.13, "energy_kcal_per_mol": -5.9}
{"distance_angstrom": 2.33, "energy_kcal_per_mol": -5.1}
{"distance_angstrom": 2.63, "energy_kcal_per_mol": -3.8}
{"distance_angstrom": 2.93, "energy_kcal_per_mol": -2.8}
{"distance_angstrom": 3.43, "energy_kcal_per_mol": -1.7}
{"distance_angstrom": 3.93, "energy_kcal_per_mol": -1.0}
{"distance_angstrom": 4.93, "energy_kcal_per_mol": -0.5}
{"distance_angstrom": 5.93, "energy_kcal_per_mol": -0.3}
{"distance_angstrom": 7.93, "energy_kcal_per_mol": -0.1}

[SiH3]c1cnc[nH]1 and N-methylacetamide (CNC(C)=O), H···O:

{"distance_angstrom": 1.46, "energy_kcal_per_mol": -5.3}
{"distance_angstrom": 1.66, "energy_kcal_per_mol": -10.6}
{"distance_angstrom": 1.86, "energy_kcal_per_mol": -11.8}
{"distance_angstrom": 2.06, "energy_kcal_per_mol": -11.2}
{"distance_angstrom": 2.26, "energy_kcal_per_mol": -9.8}
{"distance_angstrom": 2.56, "energy_kcal_per_mol": -7.7}
{"distance_angstrom": 2.86, "energy_kcal_per_mol": -5.9}
{"distance_angstrom": 3.36, "energy_kcal_per_mol": -3.8}
{"distance_angstrom": 3.86, "energy_kcal_per_mol": -2.4}
{"distance_angstrom": 4.86, "energy_kcal_per_mol": -1.2}
{"distance_angstrom": 5.86, "energy_kcal_per_mol": -0.6}
{"distance_angstrom": 7.86, "energy_kcal_per_mol": -0.2}

C[C@@H](CN)N=O and dimethylamine (CNC), H···N:

{"distance_angstrom": 1.78, "energy_kcal_per_mol": -2.7}
{"distance_angstrom": 1.98, "energy_kcal_per_mol": -5.7}
{"distance_angstrom": 2.18, "energy_kcal_per_mol": -6.3}
{"distance_angstrom": 2.38, "energy_kcal_per_mol": -6.0}
{"distance_angstrom": 2.58, "energy_kcal_per_mol": -5.3}
{"distance_angstrom": 2.88, "energy_kcal_per_mol": -4.1}
{"distance_angstrom": 3.18, "energy_kcal_per_mol": -3.1}
{"distance_angstrom": 3.68, "energy_kcal_per_mol": -1.9}
{"distance_angstrom": 4.18, "energy_kcal_per_mol": -1.2}
{"distance_angstrom": 5.18, "energy_kcal_per_mol": -0.6}
{"distance_angstrom": 6.18, "energy_kcal_per_mol": -0.3}
{"distance_angstrom": 8.18, "energy_kcal_per_mol": -0.1}

hydronium ([OH3+]) and methane (C), H···C:

{"distance_angstrom": 1.49, "energy_kcal_per_mol": -2.7}
{"distance_angstrom": 1.69, "energy_kcal_per_mol": -9.1}
{"distance_angstrom": 1.89, "energy_kcal_per_mol": -10.5}
{"distance_angstrom": 2.09, "energy_kcal_per_mol": -9.8}
{"distance_angstrom": 2.29, "energy_kcal_per_mol": -8.4}
{"distance_angstrom": 2.59, "energy_kcal_per_mol": -6.2}
{"distance_angstrom": 2.89, "energy_kcal_per_mol": -4.4}
{"distance_angstrom": 3.39, "energy_kcal_per_mol": -2.6}
{"distance_angstrom": 3.89, "energy_kcal_per_mol": -1.7}
{"distance_angstrom": 4.89, "energy_kcal_per_mol": -0.8}
{"distance_angstrom": 5.89, "energy_kcal_per_mol": -0.4}
{"distance_angstrom": 7.89, "energy_kcal_per_mol": -0.2}

CC#CBC[SiH3] and acetylene (C#C), Si···C:

{"distance_angstrom": 3.57, "energy_kcal_per_mol": -2.4}
{"distance_angstrom": 3.77, "energy_kcal_per_mol": -3.0}
{"distance_angstrom": 3.97, "energy_kcal_per_mol": -3.1}
{"distance_angstrom": 4.17, "energy_kcal_per_mol": -3.0}
{"distance_angstrom": 4.37, "energy_kcal_per_mol": -2.8}
{"distance_angstrom": 4.67, "energy_kcal_per_mol": -2.3}
{"distance_angstrom": 4.97, "energy_kcal_per_mol": -1.8}
{"distance_angstrom": 5.47, "energy_kcal_per_mol": -1.0}
{"distance_angstrom": 5.97, "energy_kcal_per_mol": -0.6}
{"distance_angstrom": 6.97, "energy_kcal_per_mol": -0.1}
{"distance_angstrom": 7.97, "energy_kcal_per_mol": 0.0}
{"distance_angstrom": 9.97, "energy_kcal_per_mol": 0.0}